Computed proton affinities of CC#CC(=O)CC(=O)c1cccs1 (gas phase, 298.15 K, ±2 kJ/mol):

ion formed,atom,proton affinity (kJ/mol)
CC#CC(=O)CC(=[OH+])c1cccs1,O,909